## Reaction energies, calculated (isolated molecules, 298.15 K, ±0.6 kcal/mol)

reaction: reaction enthalpy (kcal/mol); ΔG (kcal/mol)
CCOC(=O)C(O)C(=O)O + methane, C → lactic acid, CC(O)C(=O)O + CCOC=O: 4.6; 2.0